Calculated geometry of COC(=O)N1CCC(S(C)(=O)=O)CC1, C8H15NO4S (isolated molecules, Å, at the energy minimum)

Rotational constants (GHz): 1.361, 0.313, 0.303

29
C8H15NO4S
H -1.8350 1.3672 -1.5035
O 2.1335 2.1890 0.0519
S -2.3197 -1.5102 -1.3977
C -1.6390 -0.3558 -0.2192
C 3.8483 0.7348 1.3680
C -0.9637 -2.0214 -2.4104
C -0.1750 0.0275 1.7561
N 0.3512 1.2072 1.0882
H 0.2344 -1.3600 0.1790
O -3.2348 -0.7846 -2.2313
H -1.4001 -2.7153 -3.1252
C -1.0756 0.8995 -0.8786
H 0.5827 -0.3834 2.4124
H -0.2203 -2.5296 -1.8037
H -0.5460 -1.1646 -2.9303
O -2.7709 -2.6587 -0.6644
C 1.6781 1.3750 0.8260
O 2.4446 0.5374 1.5564
H -1.0966 -1.8611 1.2286
H -2.5439 -0.0912 0.3409
H 4.1310 1.7442 1.6535
H 4.1200 0.5702 0.3291
H -1.0231 0.3436 2.3685
H -0.2219 0.6450 -1.5113
H 4.3296 0.0062 2.0106
H -1.4428 2.2007 0.8050
C -0.6393 -1.0062 0.7322
H -0.1098 2.7302 -0.2335
C -0.5959 1.8642 0.2028